**Reaction enthalpies from bond strengths, computed (gas phase, 298.15 K, bond dissociation enthalpies in kJ/mol, machine-learned potential, ±1.9 kJ/mol)**

CN=C(S)CCC#N + hydrogen sulfide (S) → N#CCCS + CN=CS: ΔH 43.2 kJ/mol
  broken: C-C in CN=C(S)CCC#N 372.8, S-H in hydrogen sulfide (S) 380.5
  formed: C-S in N#CCCS 315.2, C-H in CN=CS 394.9

CN=CCC=O + methane (C) → CN=C(C)CC=O + hydrogen ([H][H]): ΔH 40.5 kJ/mol
  broken: C-H in CN=CCC=O 405.1, C-H in methane (C) 438.0
  formed: C-C in CN=C(C)CC=O 367.2, H-H in hydrogen ([H][H]) 435.4

CN=CCCC#N + water (O) → methanol (CO) + N#CCCC=N: ΔH 48.0 kJ/mol
  broken: C-N in CN=CCCC#N 318.4, O-H in water (O) 496.4
  formed: C-O in methanol (CO) 384.1, N-H in N#CCCC=N 382.7